# Geometry, calculated (gas phase, Å, at the energy minimum)

## C=Cc1ccc(C#Cc2nncnc2C(C)(C)C)cn1, C16H16N4

Rotational constants (GHz): 0.803, 0.144, 0.125

36
C=Cc1ccc(C#Cc2nncnc2C(C)(C)C)cn1 C16H16N4
C 4.476 -0.846 4.766
C 3.596 -1.800 4.449
C 2.593 -1.666 3.386
C 1.712 -2.718 3.121
C 0.769 -2.584 2.117
C 0.727 -1.390 1.396
C -0.214 -1.174 0.351
C -1.001 -0.956 -0.542
C -1.946 -0.744 -1.590
N -2.718 -1.806 -1.855
N -3.631 -1.719 -2.814
C -3.727 -0.568 -3.464
N -2.999 0.533 -3.259
C -2.080 0.475 -2.307
C -1.240 1.716 -2.050
C 0.240 1.398 -2.302
C -1.450 2.193 -0.607
C -1.660 2.839 -2.995
C 1.652 -0.392 1.734
N 2.557 -0.515 2.693
H 4.482 0.092 4.230
H 5.194 -0.996 5.558
H 3.593 -2.739 4.988
H 1.774 -3.628 3.701
H 0.075 -3.379 1.889
H -4.478 -0.527 -4.241
H 0.394 1.089 -3.336
H 0.831 2.297 -2.126
H 0.610 0.613 -1.647
H -0.863 3.098 -0.444
H -2.498 2.434 -0.432
H -1.139 1.450 0.123
H -2.705 3.108 -2.854
H -1.529 2.554 -4.037
H -1.043 3.714 -2.791
H 1.645 0.546 1.192

## C=Cc1ccc(C#N)cc1[Si](C)(C)C, C12H15NSi

Rotational constants (GHz): 0.784, 0.463, 0.322

29
C=Cc1ccc(C#N)cc1[Si](C)(C)C C12H15NSi
C -3.492 0.148 -0.091
C -2.236 -0.185 0.222
C -1.154 -0.413 -0.750
C -1.473 -0.861 -2.036
C -0.493 -1.070 -2.990
C 0.840 -0.837 -2.656
C 1.875 -1.050 -3.625
N 2.715 -1.218 -4.405
C 1.171 -0.404 -1.371
C 0.195 -0.187 -0.394
Si 0.762 0.431 1.301
C 0.422 -0.849 2.622
C 2.607 0.707 1.234
C -0.070 2.052 1.707
H -3.806 0.302 -1.114
H -4.234 0.292 0.680
H -1.977 -0.287 1.268
H -2.504 -1.071 -2.284
H -0.749 -1.420 -3.980
H 2.214 -0.236 -1.145
H 0.882 -1.801 2.356
H -0.638 -1.029 2.794
H 0.858 -0.523 3.568
H 2.887 1.431 0.468
H 2.944 1.099 2.195
H 3.155 -0.217 1.048
H -1.154 1.964 1.768
H 0.160 2.799 0.946
H 0.293 2.429 2.664

## C=Cc1ccc(C(=O)c2nnsn2)c(C(F)(F)F)c1, C11H6F3N3OS

Rotational constants (GHz): 0.628, 0.234, 0.211

25
C=Cc1ccc(C(=O)c2nnsn2)c(C(F)(F)F)c1 C11H6F3N3OS
C 4.223 0.777 0.053
C 3.172 1.597 0.139
C 1.762 1.207 0.017
C 0.767 2.117 0.376
C -0.574 1.779 0.282
C -0.965 0.516 -0.158
C -2.443 0.272 -0.185
O -3.205 1.062 -0.687
C -2.972 -0.919 0.551
N -4.213 -1.426 0.268
N -4.492 -2.423 1.037
S -3.221 -2.682 2.078
N -2.286 -1.491 1.520
C 0.027 -0.391 -0.551
C -0.289 -1.745 -1.131
F -0.202 -2.721 -0.219
F -1.523 -1.796 -1.648
F 0.560 -2.062 -2.113
C 1.367 -0.041 -0.470
H 4.116 -0.286 -0.114
H 5.227 1.159 0.158
H 3.345 2.649 0.332
H 1.048 3.100 0.732
H -1.340 2.491 0.554
H 2.110 -0.742 -0.820

## C=Cc1ccc(C(=O)n2cnc(Cl)c2N(N)C(=O)O)cc1, C13H11ClN4O3

Rotational constants (GHz): 0.587, 0.151, 0.135

32
C=Cc1ccc(C(=O)n2cnc(Cl)c2N(N)C(=O)O)cc1 C13H11ClN4O3
C 2.363 -1.169 5.245
C 2.607 -0.550 4.087
C 1.678 -0.425 2.958
C 2.117 0.209 1.793
C 1.280 0.360 0.696
C -0.021 -0.136 0.751
C -0.935 -0.064 -0.404
O -1.783 -0.892 -0.651
N -0.785 1.052 -1.259
C -0.467 2.344 -0.924
N -0.587 3.166 -1.933
C -0.981 2.378 -2.982
Cl -1.228 3.007 -4.543
C -1.132 1.076 -2.610
N -1.451 -0.053 -3.354
N -2.787 -0.510 -3.405
C -0.458 -1.029 -3.502
O 0.686 -0.824 -3.203
O -0.908 -2.170 -4.013
C -0.467 -0.795 1.901
C 0.368 -0.925 2.994
H 1.421 -1.653 5.458
H 3.119 -1.209 6.015
H 3.578 -0.091 3.937
H 3.132 0.579 1.743
H 1.649 0.822 -0.209
H -0.193 2.621 0.079
H -3.137 -0.593 -2.455
H -3.335 0.163 -3.923
H -1.874 -2.072 -4.087
H -1.471 -1.195 1.920
H 0.003 -1.423 3.880